Calculated isomers of C7H12ClOP (isolated molecules, 298.15 K, ±0.009 eV):

| isomer | ΔH relative to the lowest isomer listed (eV) |
| --- | --- |
| CP(C)/C=C\C(=O)CCCl | 0.060 |
| CP(C)/C=C/C(=O)CCCl | 0.000 |